## Calculated conformers (isolated molecules, atoms numbered as in the SMILES, hydrogens last, ±0.4 kJ/mol)

### CS/C=C\N(C)CC(C)(C)C

conformer: shape | ΔE (kJ/mol)
1: C1-S2-C3-C4 74°; C3-C4-N5-C6 21°; C4-N5-C7-C8 95°; N5-C7-C8-C9 59° | 0.0
2: C1-S2-C3-C4 -111°; C3-C4-N5-C6 16°; C4-N5-C7-C8 94°; N5-C7-C8-C9 179° | 0.2
3: C1-S2-C3-C4 126°; C3-C4-N5-C6 17°; C4-N5-C7-C8 96°; N5-C7-C8-C9 60° | 0.3
4: C1-S2-C3-C4 82°; C3-C4-N5-C6 17°; C4-N5-C7-C8 94°; N5-C7-C8-C9 -61° | 0.3
5: C1-S2-C3-C4 107°; C3-C4-N5-C6 15°; C4-N5-C7-C8 92°; N5-C7-C8-C9 59° | 0.3

### CO[C@@]1(N)O[C@@H](S)[C@@H]1NC(F)F

1: C1-O2-C3-N4 178°; O2-C3-N4-H16 -43°; O5-C6-S7-H19 -83°; C6-C8-N9-C10 170°; C8-N9-C10-F11 52° | 0.0
2: C1-O2-C3-N4 -179°; O2-C3-N4-H16 78°; O5-C6-S7-H19 -86°; C6-C8-N9-C10 74°; C8-N9-C10-F11 -70° | 3.3
3: C1-O2-C3-N4 180°; O2-C3-N4-H16 -41°; O5-C6-S7-H19 -175°; C6-C8-N9-C10 78°; C8-N9-C10-F11 -52° | 5.1
4: C1-O2-C3-N4 60°; O2-C3-N4-H16 60°; O5-C6-S7-H19 57°; C6-C8-N9-C10 -178°; C8-N9-C10-F11 -63° | 9.4
5: C1-O2-C3-N4 -71°; O2-C3-N4-H16 160°; O5-C6-S7-H19 65°; C6-C8-N9-C10 86°; C8-N9-C10-F11 -176° | 10.8

### CO[C@@]1(N)O[C@@H](S)[C@H]1NC(F)F

1: C1-O2-C3-N4 -61°; O2-C3-N4-H16 -63°; O5-C6-S7-H19 55°; C6-C8-N9-C10 -167°; C8-N9-C10-F11 -50° | 0.0
2: C1-O2-C3-N4 -61°; O2-C3-N4-H16 178°; O5-C6-S7-H19 53°; C6-C8-N9-C10 -89°; C8-N9-C10-F11 -69° | 2.2
3: C1-O2-C3-N4 -66°; O2-C3-N4-H16 -59°; O5-C6-S7-H19 -70°; C6-C8-N9-C10 -159°; C8-N9-C10-F11 -49° | 2.3
4: C1-O2-C3-N4 -62°; O2-C3-N4-H16 -60°; O5-C6-S7-H19 57°; C6-C8-N9-C10 -165°; C8-N9-C10-F11 -60° | 3.4
5: C1-O2-C3-N4 -65°; O2-C3-N4-H16 -24°; O5-C6-S7-H19 53°; C6-C8-N9-C10 -90°; C8-N9-C10-F11 -69° | 10.7

### CO[C@@]1(N)O[C@H](S)[C@@H]1NC(F)F

1: C1-O2-C3-N4 180°; O2-C3-N4-H16 54°; O5-C6-S7-H19 -47°; C6-C8-N9-C10 102°; C8-N9-C10-F11 68° | 0.0
2: C1-O2-C3-N4 -172°; O2-C3-N4-H16 50°; O5-C6-S7-H19 -60°; C6-C8-N9-C10 -180°; C8-N9-C10-F11 178° | 6.3
3: C1-O2-C3-N4 59°; O2-C3-N4-H16 177°; O5-C6-S7-H19 -58°; C6-C8-N9-C10 180°; C8-N9-C10-F11 179° | 6.5
4: C1-O2-C3-N4 -63°; O2-C3-N4-H16 -179°; O5-C6-S7-H19 -55°; C6-C8-N9-C10 178°; C8-N9-C10-F11 -67° | 6.9
5: C1-O2-C3-N4 59°; O2-C3-N4-H16 57°; O5-C6-S7-H19 104°; C6-C8-N9-C10 -179°; C8-N9-C10-F11 -64° | 11.2

### CC(=O)Nc1ccc(C(C)(C)C)[nH]1

1: C1-C2-N4-C5 -179°; C2-N4-C5-C6 179°; C7-C8-C9-C10 120°; hydrogen bond N13-H···O3 2.01 Å | 0.0
2: C1-C2-N4-C5 -178°; C2-N4-C5-C6 180°; C7-C8-C9-C10 60°; hydrogen bond N13-H···O3 2.01 Å | 4.8
3: C1-C2-N4-C5 178°; C2-N4-C5-C6 2°; C7-C8-C9-C10 1° | 27.9
4: C1-C2-N4-C5 -1°; C2-N4-C5-C6 1°; C7-C8-C9-C10 122° | 31.7

### CS[C@@]1(OC(=O)c2nnn[nH]2)CC[C@@](O)(C(=O)O)C[C@H](NN)C1

1: C1-S2-C3-O4 -98°; S2-C3-O4-C5 74°; C3-O4-C5-O6 -16°; O4-C5-C7-N8 157°; C13-C14-O15-H32 108°; hydrogen bond O15-H···O17 2.01 Å | 0.0
2: C1-S2-C3-O4 101°; S2-C3-O4-C5 -64°; C3-O4-C5-O6 -2°; O4-C5-C7-N8 2°; C13-C14-O15-H32 95°; hydrogen bond O15-H···O17 2.09 Å | 7.5
3: C1-S2-C3-O4 -69°; S2-C3-O4-C5 -176°; C3-O4-C5-O6 0°; O4-C5-C7-N8 175°; C13-C14-O15-H32 -84°; hydrogen bond O18-H···O15 1.82 Å; hydrogen bond N22-H···O6 2.13 Å | 11.4
4: C1-S2-C3-O4 -71°; S2-C3-O4-C5 -63°; C3-O4-C5-O6 -6°; O4-C5-C7-N8 0°; C13-C14-O15-H32 175° | 12.4
5: C1-S2-C3-O4 -72°; S2-C3-O4-C5 -178°; C3-O4-C5-O6 -4°; O4-C5-C7-N8 171°; C13-C14-O15-H32 67° | 20.4